## Reaction enthalpies from bond strengths (computed, gas phase, 298.15 K, bond dissociation enthalpies in kJ/mol, ±2 kJ/mol)

CS(=O)CC(=O)CCO + hydrogen bromide, Br → CS(=O)CBr + O=CCCO: ΔH 61.6 kJ/mol
  broken: C-C in CS(=O)CC(=O)CCO 358.7, Br-H in hydrogen bromide, Br 364.7
  formed: C-Br in CS(=O)CBr 285.2, C-H in O=CCCO 376.6